Molecules relaxed and distorted: calculated positions (Å); atoms in the order of the SMILES, hydrogens last

# F[C@H]1O[C@@H]1Oc1ccccc1

Relaxed:
{"atoms": ["F", "C", "O", "C", "O", "C", "C", "C", "C", "C", "C", "H", "H", "H", "H", "H", "H", "H"],
 "positions": [[-2.481, -1.482, 3.433], [-2.2, -1.501, 2.114], [-2.387, -0.291, 1.453], [-1.044, -0.783, 1.625], [-0.406, -1.252, 0.512], [0.251, -0.305, -0.249], [-0.043, 1.05, -0.183], [0.667, 1.931, -0.998], [1.642, 1.464, -1.867], [1.914, 0.099, -1.926], [1.222, -0.79, -1.117], [-2.588, -2.389, 1.635], [-0.441, -0.182, 2.295], [-0.824, 1.417, 0.465], [0.441, 2.986, -0.952], [2.184, 2.154, -2.498], [2.672, -0.275, -2.6], [1.421, -1.85, -1.142]]}

36.0 kJ/mol higher:
{"atoms": ["F", "C", "O", "C", "O", "C", "C", "C", "C", "C", "C", "H", "H", "H", "H", "H", "H", "H"],
 "positions": [[-2.5, -1.507, 3.433], [-2.231, -1.51, 2.128], [-2.37, -0.275, 1.43], [-1.039, -0.765, 1.604], [-0.395, -1.264, 0.533], [0.268, -0.331, -0.238], [-0.021, 1.046, -0.177], [0.648, 1.943, -1.002], [1.658, 1.484, -1.907], [1.911, 0.125, -1.945], [1.201, -0.769, -1.094], [-2.578, -2.365, 1.63], [-0.435, -0.175, 2.282], [-0.807, 1.406, 0.435], [0.407, 2.976, -0.908], [2.189, 2.142, -2.46], [2.702, -0.269, -2.606], [1.409, -1.859, -1.162]]}

# CC#C/C(O)=C\C(=O)COc1ccccc1

Relaxed:
{"atoms": ["C", "C", "C", "C", "O", "C", "C", "O", "C", "O", "C", "C", "C", "C", "C", "C", "H", "H", "H", "H", "H", "H", "H", "H", "H", "H", "H", "H"],
 "positions": [[-2.138, 0.21, 1.437], [-0.778, -0.212, 1.745], [0.366, -0.546, 1.951], [1.662, -1.025, 2.3], [1.685, -1.917, 3.331], [2.845, -0.683, 1.752], [3.104, 0.274, 0.678], [4.242, 0.654, 0.462], [1.974, 0.828, -0.172], [1.295, -0.263, -0.766], [0.091, -0.003, -1.337], [-0.655, -1.123, -1.711], [-1.904, -0.96, -2.287], [-2.427, 0.317, -2.495], [-1.678, 1.424, -2.127], [-0.416, 1.276, -1.548], [-2.368, -0.001, 0.393], [-2.854, -0.312, 2.069], [-2.249, 1.28, 1.602], [0.782, -2.055, 3.63], [3.732, -1.122, 2.188], [2.42, 1.476, -0.927], [1.291, 1.406, 0.458], [-0.237, -2.103, -1.535], [-2.476, -1.832, -2.572], [-3.402, 0.44, -2.943], [-2.065, 2.419, -2.292], [0.154, 2.152, -1.282]]}

681.5 kJ/mol higher:
{"atoms": ["C", "C", "C", "C", "O", "C", "C", "O", "C", "O", "C", "C", "C", "C", "C", "C", "H", "H", "H", "H", "H", "H", "H", "H", "H", "H", "H", "H"],
 "positions": [[-2.025, 0.37, 1.511], [-0.867, -0.25, 1.749], [0.273, -0.507, 1.95], [1.678, -1.013, 2.193], [1.689, -1.946, 3.385], [2.964, -0.72, 1.812], [3.083, 0.343, 0.634], [4.222, 0.695, 0.373], [2.044, 0.891, -0.076], [1.279, -0.364, -0.85], [-0.009, 0.072, -1.419], [-0.605, -1.107, -1.77], [-1.812, -0.797, -2.307], [-2.438, 0.389, -2.484], [-1.755, 1.421, -2.106], [-0.335, 1.247, -1.519], [-2.414, -0.086, 0.389], [-2.923, -0.3, 2.088], [-2.274, 1.36, 1.635], [0.862, -2.066, 3.573], [3.804, -1.156, 2.244], [2.265, 1.356, -1.038], [1.324, 1.434, 0.47], [-0.262, -2.166, -1.397], [-2.539, -1.878, -2.646], [-3.377, 0.458, -2.926], [-1.915, 2.503, -2.272], [0.142, 2.116, -1.256]]}

# O[C@H](/C=C/C1CC1)[C@H]1CO1

943.0 kJ/mol higher:
{"atoms": ["O", "C", "C", "C", "C", "C", "C", "C", "C", "O", "H", "H", "H", "H", "H", "H", "H", "H", "H", "H", "H", "H"],
 "positions": [[0.657, -1.562, -2.121], [1.091, -0.907, -0.94], [-0.242, -0.426, -0.343], [-0.798, -0.49, 0.906], [-2.113, -0.193, 1.551], [-1.99, 1.115, 2.539], [-2.494, 1.183, 1.117], [1.926, -0.02, -0.816], [3.118, -0.074, -1.875], [2.12, 0.666, -2.008], [0.623, -0.741, -2.691], [1.312, -1.827, -0.163], [-0.762, 0.583, -0.899], [-0.557, -1.513, 1.453], [-2.665, -0.708, 1.676], [-1.038, 1.354, 2.478], [-2.617, 0.953, 3.486], [-3.636, 1.418, 1.147], [-1.856, 1.794, 0.471], [2.18, 0.49, 0.085], [4.017, 0.467, -1.63], [3.116, -1.019, -2.585]]}

Relaxed:
{"atoms": ["O", "C", "C", "C", "C", "C", "C", "C", "C", "O", "H", "H", "H", "H", "H", "H", "H", "H", "H", "H", "H", "H"],
 "positions": [[0.736, -1.563, -2.133], [0.957, -1.012, -0.847], [-0.285, -0.376, -0.296], [-0.866, -0.763, 0.839], [-2.061, -0.145, 1.454], [-1.887, 0.998, 2.427], [-2.512, 1.234, 1.081], [2.083, 0.0, -0.899], [3.154, -0.099, -1.883], [2.067, 0.828, -2.068], [0.709, -0.818, -2.742], [1.257, -1.838, -0.201], [-0.698, 0.44, -0.879], [-0.434, -1.6, 1.381], [-2.845, -0.844, 1.715], [-0.881, 1.36, 2.573], [-2.52, 1.023, 3.3], [-3.575, 1.42, 1.042], [-1.932, 1.78, 0.354], [2.269, 0.537, 0.023], [4.107, 0.369, -1.676], [3.155, -0.932, -2.572]]}

# CC#C[C@H](O)/C=C\C(=O)CC(C)=O

679.5 kJ/mol higher:
{"atoms": ["C", "C", "C", "C", "O", "C", "C", "C", "O", "C", "C", "C", "O", "H", "H", "H", "H", "H", "H", "H", "H", "H", "H", "H", "H"],
 "positions": [[4.075, 2.25, -2.908], [3.183, 1.779, -2.079], [2.345, 1.472, -1.108], [1.264, 1.077, -0.384], [2.018, 0.859, 1.002], [0.632, -0.33, -0.797], [-0.48, -0.785, -0.516], [-1.359, -0.142, 0.678], [-0.98, 0.574, 1.416], [-2.799, -0.64, 0.606], [-2.933, -1.94, 1.31], [-2.856, -2.092, 2.792], [-2.885, -2.976, 0.634], [3.689, 3.023, -3.815], [4.913, 2.958, -2.433], [4.9, 1.498, -3.386], [0.651, 1.695, -0.245], [1.177, 0.507, 1.643], [1.34, -0.713, -1.65], [-0.902, -1.756, -0.871], [-3.08, -0.711, -0.484], [-3.277, 0.116, 1.133], [-3.972, -1.562, 3.213], [-2.817, -3.014, 3.151], [-2.3, -1.367, 3.045]]}

Relaxed:
{"atoms": ["C", "C", "C", "C", "O", "C", "C", "C", "O", "C", "C", "C", "O", "H", "H", "H", "H", "H", "H", "H", "H", "H", "H", "H", "H"],
 "positions": [[4.234, 2.346, -2.912], [3.208, 1.864, -1.993], [2.371, 1.478, -1.216], [1.332, 0.988, -0.311], [1.901, 0.772, 0.971], [0.718, -0.289, -0.849], [-0.455, -0.801, -0.449], [-1.307, -0.192, 0.589], [-0.888, 0.577, 1.438], [-2.762, -0.623, 0.594], [-2.839, -1.988, 1.272], [-2.951, -1.975, 2.769], [-2.778, -3.005, 0.621], [3.782, 2.865, -3.755], [4.903, 3.038, -2.406], [4.826, 1.519, -3.298], [0.547, 1.747, -0.237], [1.139, 0.677, 1.557], [1.28, -0.813, -1.61], [-0.834, -1.707, -0.904], [-3.131, -0.729, -0.423], [-3.331, 0.119, 1.148], [-3.93, -1.586, 3.049], [-2.828, -2.978, 3.164], [-2.206, -1.299, 3.191]]}

# C#C[C@@H]1CC[C@@H](CCO)CC1

Relaxed:
{"atoms": ["C", "C", "C", "C", "C", "C", "C", "C", "O", "C", "C", "H", "H", "H", "H", "H", "H", "H", "H", "H", "H", "H", "H", "H", "H", "H", "H"],
 "positions": [[-0.721, -3.912, -2.425], [-0.519, -3.087, -1.568], [-0.285, -2.057, -0.557], [-1.541, -1.205, -0.338], [-1.287, -0.125, 0.706], [-0.109, 0.772, 0.333], [0.106, 1.838, 1.403], [1.178, 2.863, 1.077], [0.943, 3.535, -0.152], [1.137, -0.079, 0.102], [0.899, -1.163, -0.943], [-0.897, -4.642, -3.175], [-0.044, -2.555, 0.387], [-1.815, -0.743, -1.289], [-2.371, -1.845, -0.04], [-1.079, -0.597, 1.673], [-2.186, 0.481, 0.84], [-0.349, 1.278, -0.608], [0.368, 1.355, 2.351], [-0.84, 2.363, 1.578], [1.264, 3.58, 1.898], [2.15, 2.385, 0.962], [0.126, 4.03, -0.069], [1.971, 0.547, -0.217], [1.429, -0.543, 1.051], [1.792, -1.774, -1.072], [0.683, -0.702, -1.909]]}

42.6 kJ/mol higher:
{"atoms": ["C", "C", "C", "C", "C", "C", "C", "C", "O", "C", "C", "H", "H", "H", "H", "H", "H", "H", "H", "H", "H", "H", "H", "H", "H", "H", "H"],
 "positions": [[-0.72, -3.887, -2.457], [-0.509, -3.078, -1.555], [-0.303, -2.078, -0.567], [-1.498, -1.201, -0.358], [-1.277, -0.123, 0.717], [-0.126, 0.763, 0.377], [0.084, 1.866, 1.396], [1.174, 2.859, 1.086], [0.931, 3.515, -0.149], [1.137, -0.037, 0.1], [0.895, -1.149, -0.93], [-0.916, -4.616, -3.162], [-0.035, -2.561, 0.368], [-1.801, -0.726, -1.299], [-2.356, -1.876, -0.025], [-1.079, -0.599, 1.661], [-2.157, 0.453, 0.822], [-0.331, 1.28, -0.609], [0.363, 1.362, 2.321], [-0.837, 2.346, 1.585], [1.293, 3.564, 1.881], [2.156, 2.39, 1.011], [0.098, 4.033, -0.048], [1.968, 0.549, -0.205], [1.455, -0.531, 1.059], [1.788, -1.775, -1.106], [0.654, -0.72, -1.954]]}

# OB(O)NC(=S)NC(F)(F)F

Relaxed:
{"atoms": ["O", "B", "O", "N", "C", "S", "N", "C", "F", "F", "F", "H", "H", "H", "H"],
 "positions": [[-0.529, 0.186, -2.851], [0.487, 0.132, -1.948], [1.776, 0.25, -2.304], [0.018, -0.065, -0.574], [0.745, -0.145, 0.557], [2.402, -0.089, 0.657], [0.04, -0.31, 1.732], [-1.327, -0.053, 1.928], [-1.688, 1.186, 1.579], [-1.605, -0.222, 3.211], [-2.101, -0.878, 1.212], [-0.205, 0.306, -3.744], [2.361, 0.173, -1.53], [-0.982, -0.17, -0.486], [0.606, -0.304, 2.564]]}

387.6 kJ/mol higher:
{"atoms": ["O", "B", "O", "N", "C", "S", "N", "C", "F", "F", "F", "H", "H", "H", "H"],
 "positions": [[-0.556, 0.111, -2.777], [0.458, 0.164, -1.851], [1.935, 0.366, -2.369], [0.072, -0.13, -0.599], [0.674, -0.103, 0.406], [2.393, -0.237, 0.576], [-0.008, -0.411, 1.762], [-1.281, -0.102, 1.848], [-1.661, 1.061, 1.623], [-1.6, -0.245, 3.193], [-2.253, -0.819, 1.274], [-0.202, 0.215, -3.783], [2.362, 0.112, -1.519], [-0.946, -0.132, -0.472], [0.57, -0.357, 2.546]]}